One bond to hydrogen stretched or pressed, computed positions (Å) and forces (eV/Å, ±0.009). Atoms in the order of the SMILES, hydrogens last

molecule                bond    relaxed length (Å)  length (Å)  force on H, away from its neighbour (eV/Å)  energy above the relaxed shape (eV)
N#CC/C=C/C=C\C=C/C1CC1  C3–H14  1.092               1.201       -2.628                                      0.161
CSCC(=O)OCCO            C8–H17  1.089               1.415       -4.429                                      0.982

**N#CC/C=C/C=C\C=C/C1CC1**

atom  x (Å)   y (Å)   z (Å)   Fx (eV/Å)  Fy (eV/Å)  Fz (eV/Å)
N1    2.905   1.942   2.179   0.012      -0.018     0.004
C2    2.082   2.344   1.474   -0.057     0.133      -0.021
C3    1.020   2.822   0.583   -0.145     2.301      0.207
C4    -0.300  2.184   0.916   0.015      0.105      0.029
C5    -0.876  1.274   0.123   0.050      0.013      -0.051
C6    -2.134  0.616   0.423   -0.017     -0.007     0.019
C7    -2.608  -0.455  -0.242  -0.002     -0.011     -0.006
C8    -1.921  -1.174  -1.320  -0.006     0.011      -0.009
C9    -0.661  -1.638  -1.292  0.016      -0.017     -0.012
C10   0.280   -1.567  -0.164  0.007      -0.019     -0.016
C11   1.725   -1.209  -0.440  -0.011     -0.011     -0.024
C12   1.364   -2.612  -0.067  -0.005     0.007      -0.003
H13   1.304   2.584   -0.442  -0.004     0.093      0.013
H14   0.965   4.018   0.678   0.147      -2.616     -0.205
H15   -0.758  2.463   1.858   0.007      -0.005     -0.002
H16   -0.379  0.987   -0.797  -0.014     0.004      0.017
H17   -2.730  1.037   1.225   0.003      -0.003     -0.006
H18   -3.599  -0.812  0.016   0.007      0.010      -0.001
H19   -2.515  -1.390  -2.201  -0.002     -0.001     0.010
H20   -0.295  -2.154  -2.175  -0.006     0.011      0.023
H21   -0.123  -1.208  0.770   -0.008     0.004      0.015
H22   2.234   -0.601  0.292   0.010      0.010      0.013
H23   1.995   -1.018  -1.468  0.000      0.004      0.003
H24   1.392   -3.365  -0.842  0.000      0.007      0.002
H25   1.630   -2.960  0.919   0.002      -0.003     0.004

**CSCC(=O)OCCO**

atom  x (Å)   y (Å)   z (Å)   Fx (eV/Å)  Fy (eV/Å)  Fz (eV/Å)
C1    1.635   -0.832  -2.264  -0.021     0.022      0.027
S2    -0.154  -0.999  -2.402  0.014      0.000      0.001
C3    -0.657  0.646   -1.841  -0.001     0.031      -0.009
C4    -0.401  0.774   -0.368  0.077      0.018      -0.038
O5    0.661   1.128   0.097   -0.033     -0.011     0.004
O6    -1.455  0.408   0.355   0.040      -0.083     0.048
C7    -1.303  0.422   1.794   -0.173     -0.019     0.305
C8    -0.336  -0.630  2.316   -0.946     -1.045     3.172
O9    0.964   -0.146  2.558   -0.390     -0.293     0.208
H10   1.995   -0.031  -2.906  -0.002     -0.002     -0.005
H11   2.054   -1.777  -2.598  0.010      -0.019     -0.004
H12   1.933   -0.644  -1.235  0.004      -0.006     -0.020
H13   -1.718  0.734   -2.059  0.003      -0.001     0.001
H14   -0.094  1.408   -2.376  -0.011     -0.014     0.009
H15   -2.312  0.227   2.146   0.052      0.018      -0.025
H16   -0.985  1.414   2.111   0.008      -0.009     0.007
H17   -0.819  -1.100  3.560   1.488      1.463      -3.907
H18   -0.336  -1.476  1.618   -0.066     -0.117     0.314
H19   1.215   0.365   1.780   -0.054     0.067      -0.085